Relaxed molecules: calculated positions (Å); atoms in the order of the SMILES, hydrogens last

COCC(=O)CC(=O)CO

C1: at (-1.034, 0.455, -2.190)
O2: at (-0.261, 0.805, -1.059)
C3: at (1.113, 0.594, -1.278)
C4: at (1.844, 0.679, 0.044)
O5: at (3.034, 0.872, 0.087)
C6: at (1.000, 0.496, 1.289)
C7: at (0.116, -0.722, 1.174)
O8: at (0.488, -1.734, 0.619)
C9: at (-1.253, -0.662, 1.800)
O10: at (-1.938, -1.870, 1.653)
H11: at (-0.753, 1.057, -3.058)
H12: at (-2.073, 0.645, -1.941)
H13: at (-0.904, -0.603, -2.431)
H14: at (1.535, 1.332, -1.965)
H15: at (1.294, -0.407, -1.684)
H16: at (1.669, 0.376, 2.141)
H17: at (0.387, 1.385, 1.444)
H18: at (-1.134, -0.406, 2.859)
H19: at (-1.794, 0.160, 1.325)
H20: at (-1.337, -2.453, 1.171)

CC#C[C@@H]1[C@H]2[C@@H](S)[C@@H]12

C1: at (-3.007, -1.783, 1.005)
C2: at (-1.867, -1.072, 0.433)
C3: at (-0.928, -0.484, -0.044)
C4: at (0.191, 0.223, -0.623)
C5: at (1.520, 0.106, 0.058)
C6: at (2.137, 1.383, -0.396)
S7: at (2.426, 1.792, -2.130)
C8: at (0.753, 1.384, 0.145)
H9: at (-3.745, -2.005, 0.236)
H10: at (-2.691, -2.722, 1.453)
H11: at (-3.488, -1.183, 1.774)
H12: at (0.189, 0.291, -1.706)
H13: at (1.823, -0.565, 0.841)
H14: at (2.888, 1.794, 0.266)
H15: at (3.454, 0.955, -2.314)
H16: at (0.346, 1.886, 1.004)

C[S@@](=O)C/C=C\C1CC1

C1: at (0.625, -1.316, 1.906)
S2: at (-1.077, -1.190, 2.463)
O3: at (-1.109, -0.127, 3.495)
C4: at (-1.760, -0.470, 0.930)
C5: at (-1.188, 0.871, 0.626)
C6: at (-0.323, 1.145, -0.357)
C7: at (0.231, 0.205, -1.345)
C8: at (0.640, 0.735, -2.697)
C9: at (1.693, 0.336, -1.711)
H10: at (0.975, -0.332, 1.602)
H11: at (0.683, -2.028, 1.083)
H12: at (1.196, -1.681, 2.756)
H13: at (-2.829, -0.407, 1.135)
H14: at (-1.601, -1.208, 0.144)
H15: at (-1.482, 1.667, 1.296)
H16: at (0.029, 2.168, -0.448)
H17: at (-0.159, -0.803, -1.333)
H18: at (0.488, 1.789, -2.875)
H19: at (0.476, 0.099, -3.552)
H20: at (2.245, -0.573, -1.894)
H21: at (2.251, 1.120, -1.222)

CC/C=N/CC(N)=O

C1: at (0.810, 1.772, -1.590)
C2: at (-0.020, 2.168, -0.382)
C3: at (-0.262, 1.055, 0.588)
N4: at (0.213, -0.110, 0.427)
C5: at (-0.093, -1.095, 1.446)
C6: at (-0.529, -2.429, 0.862)
N7: at (-0.301, -2.573, -0.462)
O8: at (-1.025, -3.288, 1.566)
H9: at (1.786, 1.404, -1.285)
H10: at (0.322, 0.980, -2.153)
H11: at (0.951, 2.627, -2.250)
H12: at (-0.994, 2.557, -0.689)
H13: at (0.458, 2.984, 0.165)
H14: at (-0.878, 1.296, 1.463)
H15: at (-0.868, -0.773, 2.147)
H16: at (0.814, -1.300, 2.018)
H17: at (0.138, -1.827, -0.969)
H18: at (-0.521, -3.449, -0.898)